## Enthalpies of homolysis of CCc1cccc(C(=O)OCNC(C)=O)c1 (computed, isolated molecules, 298.15 K, ±3 kJ/mol)

| bond | radicals formed | enthalpy of homolysis (kJ/mol) |
| --- | --- | --- |
| C-C | [CH3] + [CH2]c1cccc(C(=O)OCNC(C)=O)c1 | 326.4 |
| C-C | [CH2]C + CC(=O)NCOC(=O)c1c[c]ccc1 | 429.9 |
| C-C | CCc1c[c]ccc1 + CC(=O)NCO[C]=O | 454.6 |
| C-O | CCc1cccc([C]=O)c1 + CC(=O)NC[O] | 424.7 |
| C-O | CCc1cccc(C([O])=O)c1 + [CH2]NC(C)=O | 362.6 |
| C-N | [CH2]OC(=O)c1cccc(CC)c1 + CC([NH])=O | 414.4 |
| C-N | CCc1cccc(C(=O)OC[NH])c1 + C[C]=O | 413.7 |
| C-C | CCc1cccc(C(=O)OCN[C]=O)c1 + [CH3] | 373.2 |
| C-H | [CH2]Cc1cccc(C(=O)OCNC(C)=O)c1 + [H] | 426.6 |
| C-H | C[CH]c1cccc(C(=O)OCNC(C)=O)c1 + [H] | 367.0 |
| C-H | CCc1[c]ccc(C(=O)OCNC(C)=O)c1 + [H] | 471.3 |
| C-H | CCc1c[c]cc(C(=O)OCNC(C)=O)c1 + [H] | 472.3 |
| C-H | CCc1cc[c]c(C(=O)OCNC(C)=O)c1 + [H] | 478.1 |
| C-H | CCc1cccc(C(=O)O[CH]NC(C)=O)c1 + [H] | 415.8 |
| N-H | CCc1cccc(C(=O)OC[N]C(C)=O)c1 + [H] | 463.7 |
| C-H | [CH2]C(=O)NCOC(=O)c1cccc(CC)c1 + [H] | 411.6 |
| C-H | CCc1[c]c(C(=O)OCNC(C)=O)ccc1 + [H] | 476.1 |